Conformers, computed (isolated molecules, atoms numbered as in the SMILES, hydrogens last, machine-learned potential, ±0.4 kJ/mol)

O=C(N[C@H]1CCO[C@H]2CCCC[C@H]12)c1cnns1:

| conformer | shape | energy above the lowest (kJ/mol) |
| --- | --- | --- |
| 1 | O1-C2-N3-C4 -2°; C2-N3-C4-C5 135°; O1-C2-C14-C15 4°; N3 on C4 equatorial; C9 on C8 equatorial; C12 on C13 equatorial; O7 on C8 equatorial; C4 on C13 equatorial | 0.0 |
| 2 | O1-C2-N3-C4 3°; C2-N3-C4-C5 86°; O1-C2-C14-C15 -6°; N3 on C4 equatorial; C9 on C8 equatorial; C12 on C13 equatorial; O7 on C8 equatorial; C4 on C13 equatorial | 0.5 |
| 3 | O1-C2-N3-C4 5°; C2-N3-C4-C5 82°; O1-C2-C14-C15 167°; N3 on C4 equatorial; C9 on C8 equatorial; C12 on C13 equatorial; O7 on C8 equatorial; C4 on C13 equatorial | 0.5 |
| 4 | O1-C2-N3-C4 0°; C2-N3-C4-C5 -65°; O1-C2-C14-C15 4°; N3 on C4 equatorial; C9 on C8 equatorial; C12 on C13 equatorial; O7 on C8 equatorial; C4 on C13 equatorial | 7.7 |
| 5 | O1-C2-N3-C4 156°; C2-N3-C4-C5 146°; O1-C2-C14-C15 134°; N3 on C4 equatorial; C9 on C8 equatorial; C12 on C13 equatorial; O7 on C8 equatorial; C4 on C13 equatorial | 14.2 |

O=C(N[C@H]1CCO[C@@H]2CCCC[C@@H]21)c1cnns1:

| conformer | shape | energy above the lowest (kJ/mol) |
| --- | --- | --- |
| 1 | O1-C2-N3-C4 -1°; C2-N3-C4-C5 160°; O1-C2-C14-C15 6°; N3 on C4 axial; C9 on C8 equatorial; C12 on C13 axial; O7 on C8 axial; C4 on C13 equatorial | 0.0 |
| 2 | O1-C2-N3-C4 -1°; C2-N3-C4-C5 161°; O1-C2-C14-C15 -7°; N3 on C4 axial; C9 on C8 equatorial; C12 on C13 axial; O7 on C8 axial; C4 on C13 equatorial | 0.0 |
| 3 | O1-C2-N3-C4 -2°; C2-N3-C4-C5 77°; O1-C2-C14-C15 -178°; N3 on C4 axial; C9 on C8 equatorial; C12 on C13 axial; O7 on C8 axial; C4 on C13 equatorial | 0.8 |
| 4 | O1-C2-N3-C4 2°; C2-N3-C4-C5 79°; O1-C2-C14-C15 -14° | 23.0 |
| 5 | O1-C2-N3-C4 2°; C2-N3-C4-C5 78°; O1-C2-C14-C15 169° | 23.2 |

O=C(N[C@H]1CCO[C@H]2CCCCC[C@H]12)C1CCCCCC1:

| conformer | shape | energy above the lowest (kJ/mol) |
| --- | --- | --- |
| 1 | O1-C2-N3-C4 -7°; C2-N3-C4-C5 133°; O1-C2-C15-C16 92°; N3 on C4 equatorial; C9 on C8 equatorial; C13 on C14 equatorial | 0.0 |
| 2 | O1-C2-N3-C4 -1°; C2-N3-C4-C5 132°; O1-C2-C15-C16 77°; N3 on C4 equatorial; C9 on C8 equatorial; C13 on C14 equatorial | 0.3 |
| 3 | O1-C2-N3-C4 6°; C2-N3-C4-C5 111°; O1-C2-C15-C16 35°; N3 on C4 equatorial; C9 on C8 equatorial; C13 on C14 equatorial | 2.7 |
| 4 | O1-C2-N3-C4 -1°; C2-N3-C4-C5 133°; O1-C2-C15-C16 -149°; N3 on C4 equatorial; C9 on C8 equatorial; C13 on C14 equatorial | 3.2 |